Isomers of C4H8O4S (computed, isolated molecules, 298.15 K, ±0.19 kcal/mol)

| isomer | enthalpy above the lowest of these (kcal/mol) |
| --- | --- |
| C[S@](=O)[C@H](O)[C@@H](O)C=O | 1.1 |
| C[S@](=O)[C@@H](O)[C@H](O)C=O | 0.4 |
| C[S@](=O)[C@H](O)[C@H](O)C=O | 0.3 |
| C[S@](=O)[C@@H](O)[C@@H](O)C=O | 0.0 |